## Conformers, calculated (gas phase, atoms numbered as in the SMILES, hydrogens last, ±0.1 kcal/mol)

### F[C@H]1CC[C@@H](/C=C/[C@@H]2CCCc3cnccc3CC2)C1

conformer: shape | ΔE (kcal/mol)
- 1: C4-C5-C6-C7 -118°; C6-C7-C8-C9 -119° | 0.00
- 2: C4-C5-C6-C7 -2°; C6-C7-C8-C9 -118° | 0.84
- 3: C4-C5-C6-C7 -115°; C6-C7-C8-C9 22° | 1.12
- 4: C4-C5-C6-C7 -3°; C6-C7-C8-C9 20° | 2.23
- 5: C4-C5-C6-C7 -120°; C6-C7-C8-C9 6° | 3.96

### F[C@H]1CC[C@H](CC[C@H]2CCC[C@H]3CCCCN[C@@H]32)C1

- 1: C4-C5-C6-C7 177°; C5-C6-C7-C8 177°; C6-C7-C8-C9 71°; C7 on C8 equatorial; C13 on C12 equatorial; N17 on C18 equatorial | 0.00
- 2: C4-C5-C6-C7 57°; C5-C6-C7-C8 56°; C6-C7-C8-C9 60°; C7 on C8 equatorial; C13 on C12 equatorial; N17 on C18 equatorial | 0.17
- 3: C4-C5-C6-C7 177°; C5-C6-C7-C8 -180°; C6-C7-C8-C9 -68°; C7 on C8 equatorial; C13 on C12 equatorial; N17 on C18 equatorial | 0.17
- 4: C4-C5-C6-C7 176°; C5-C6-C7-C8 175°; C6-C7-C8-C9 63°; C7 on C8 equatorial; C13 on C12 equatorial; N17 on C18 equatorial | 0.51
- 5: C4-C5-C6-C7 -68°; C5-C6-C7-C8 167°; C6-C7-C8-C9 64°; C7 on C8 equatorial; C13 on C12 equatorial; N17 on C18 equatorial | 1.28

### F[C@H]1CC[C@H](CC[C@H]2CCC[C@@H]3CCCCN[C@H]32)C1

- 1: C4-C5-C6-C7 180°; C5-C6-C7-C8 -176°; C6-C7-C8-C9 79°; C7 on C8 axial; C13 on C12 equatorial; N17 on C18 equatorial | 0.00
- 2: C4-C5-C6-C7 177°; C5-C6-C7-C8 -180°; C6-C7-C8-C9 70°; C7 on C8 axial; C13 on C12 equatorial; N17 on C18 equatorial | 0.69
- 3: C4-C5-C6-C7 63°; C5-C6-C7-C8 -177°; C6-C7-C8-C9 173°; C7 on C8 axial; C13 on C12 equatorial; N17 on C18 equatorial | 1.16
- 4: C4-C5-C6-C7 -173°; C5-C6-C7-C8 -58°; C6-C7-C8-C9 170°; C7 on C8 axial; C13 on C12 equatorial; N17 on C18 equatorial | 1.36
- 5: C4-C5-C6-C7 -58°; C5-C6-C7-C8 165°; C6-C7-C8-C9 58°; C7 on C8 axial; C13 on C12 equatorial; N17 on C18 equatorial | 2.16

### F[C@@H]1CC[C@H](CCn2cccc2)CC1

- 1: C4-C5-C6-C7 171°; C5-C6-C7-N8 -56°; C6-C7-N8-C9 -69°; F1 on C2 axial; C6 on C5 equatorial | 0.00
- 2: C4-C5-C6-C7 87°; C5-C6-C7-N8 -58°; C6-C7-N8-C9 101°; F1 on C2 axial; C6 on C5 equatorial | 0.77
- 3: C4-C5-C6-C7 175°; C5-C6-C7-N8 -175°; C6-C7-N8-C9 88°; F1 on C2 axial; C6 on C5 equatorial | 1.43
- 4: C4-C5-C6-C7 65°; C5-C6-C7-N8 56°; C6-C7-N8-C9 -103°; F1 on C2 equatorial; C6 on C5 axial | 1.83
- 5: C4-C5-C6-C7 -63°; C5-C6-C7-N8 180°; C6-C7-N8-C9 -85°; F1 on C2 axial; C6 on C5 equatorial | 2.12